Conformers (calculated, gas phase, atoms numbered as in the SMILES, hydrogens last, ±0.4 kJ/mol)

**N[C@H](CC(F)(F)F)c1ccc(Cl)cc1**

conformer: shape | ΔE (kJ/mol)
- 1: H15-N1-C2-C3 180°; N1-C2-C3-C4 74°; C2-C3-C4-F5 177°; N1-C2-C8-C9 -143° | 0.00
- 2: H15-N1-C2-C3 177°; N1-C2-C3-C4 174°; C2-C3-C4-F5 -53°; N1-C2-C8-C9 50° | 4.56
- 3: H15-N1-C2-C3 67°; N1-C2-C3-C4 170°; C2-C3-C4-F5 -170°; N1-C2-C8-C9 -121° | 7.97
- 4: H15-N1-C2-C3 -50°; N1-C2-C3-C4 74°; C2-C3-C4-F5 -60°; N1-C2-C8-C9 -100° | 10.99
- 5: H15-N1-C2-C3 64°; N1-C2-C3-C4 -76°; C2-C3-C4-F5 -73°; N1-C2-C8-C9 -152° | 11.50

**C=C(/C=C/Br)N(C)C**

- 1: C1-C2-C3-C4 -158°; C1-C2-N6-C7 10° | 0.00
- 2: C1-C2-C3-C4 44°; C1-C2-N6-C7 -1° | 0.64
- 3: C1-C2-C3-C4 53°; C1-C2-N6-C7 11° | 9.38

**C=C(/C=C\Br)N(C)C**

- 1: C1-C2-C3-C4 50°; C1-C2-N6-C7 -1° | 0.00
- 2: C1-C2-C3-C4 72°; C1-C2-N6-C7 7° | 7.89

**O=C(Nc1ccncn1)C1CC1**

- 1: O1-C2-N3-C4 1°; C2-N3-C4-C5 0°; O1-C2-C10-C11 -34° | 0.00
- 2: O1-C2-N3-C4 0°; C2-N3-C4-C5 0°; O1-C2-C10-C11 144° | 11.97
- 3: O1-C2-N3-C4 -179°; C2-N3-C4-C5 -180°; O1-C2-C10-C11 -34° | 20.86
- 4: O1-C2-N3-C4 165°; C2-N3-C4-C5 -20°; O1-C2-C10-C11 -55° | 22.26

**C=C[C@H](CO)C[C@H](C=C)OC**

- 1: C1-C2-C3-C4 -124°; C2-C3-C4-O5 -72°; C3-C4-O5-H18 -78°; C2-C3-C6-C7 178°; C3-C6-C7-C8 54°; hydrogen bond O5-H···O10 2.02 Å | 0.00
- 2: C1-C2-C3-C4 -128°; C2-C3-C4-O5 -55°; C3-C4-O5-H18 -53°; C2-C3-C6-C7 43°; C3-C6-C7-C8 -168°; hydrogen bond O5-H···O10 1.82 Å | 2.08
- 3: C1-C2-C3-C4 6°; C2-C3-C4-O5 -62°; C3-C4-O5-H18 -54°; C2-C3-C6-C7 54°; C3-C6-C7-C8 -162°; hydrogen bond O5-H···O10 1.80 Å | 2.42
- 4: C1-C2-C3-C4 -117°; C2-C3-C4-O5 171°; C3-C4-O5-H18 23°; C2-C3-C6-C7 -134°; C3-C6-C7-C8 64°; hydrogen bond O5-H···O10 1.85 Å | 6.38
- 5: C1-C2-C3-C4 9°; C2-C3-C4-O5 -73°; C3-C4-O5-H18 -179°; C2-C3-C6-C7 -178°; C3-C6-C7-C8 176° | 8.73

**C=C[C@H](CO)C[C@@H](C=C)OC**

- 1: C1-C2-C3-C4 -119°; C2-C3-C4-O5 179°; C3-C4-O5-H18 -63°; C2-C3-C6-C7 -65°; C3-C6-C7-C8 179° | 0.00
- 2: C1-C2-C3-C4 -123°; C2-C3-C4-O5 -64°; C3-C4-O5-H18 176°; C2-C3-C6-C7 -64°; C3-C6-C7-C8 179° | 0.34
- 3: C1-C2-C3-C4 -128°; C2-C3-C4-O5 56°; C3-C4-O5-H18 52°; C2-C3-C6-C7 -64°; C3-C6-C7-C8 179° | 1.70
- 4: C1-C2-C3-C4 -117°; C2-C3-C4-O5 175°; C3-C4-O5-H18 70°; C2-C3-C6-C7 -62°; C3-C6-C7-C8 178° | 2.90
- 5: C1-C2-C3-C4 -99°; C2-C3-C4-O5 62°; C3-C4-O5-H18 -50°; C2-C3-C6-C7 -57°; C3-C6-C7-C8 -48° | 3.29